A distorted molecule: calculated positions (Å) and forces (kJ/mol/Å, ±0.9); atoms in the order of the SMILES, hydrogens last

**Cc1ccc(NC(=S)NCCl)cc1**

Energy above the relaxed shape: 61.3 kJ/mol

Positions:
C1 -1.137 1.308 -3.558
C2 -0.703 0.533 -2.342
C3 0.479 0.685 -1.817
C4 0.919 0.006 -0.669
C5 0.011 -0.933 -0.081
N6 0.373 -1.709 1.076
C7 0.802 -1.262 2.224
S8 1.269 -2.334 3.479
N9 0.932 0.069 2.354
C10 1.232 0.725 3.619
Cl11 -0.273 1.032 4.568
C12 -1.240 -1.106 -0.670
C13 -1.631 -0.388 -1.779
H14 -0.648 0.883 -4.478
H15 -2.177 1.273 -3.722
H16 -0.796 2.327 -3.489
H17 1.227 1.421 -2.224
H18 1.876 0.076 -0.254
H19 0.200 -2.752 1.031
H20 0.505 0.622 1.648
H21 1.857 0.086 4.208
H22 1.656 1.710 3.399
H23 -1.961 -1.759 -0.203
H24 -2.610 -0.482 -2.199

Forces:
C1 188.4 -60.4 -80.8
C2 -484.7 -80.1 -197.0
C3 539.8 148.6 197.7
C4 -265.8 -179.2 5.5
C5 114.8 88.9 -38.5
N6 -139.3 -221.2 -266.7
C7 140.6 -60.0 296.4
S8 -44.6 55.3 -87.0
N9 48.8 66.5 120.6
C10 -72.0 9.9 -130.5
Cl11 16.3 -0.7 -2.3
C12 -61.6 -22.6 40.4
C13 148.9 64.5 2.5
H14 -40.8 31.0 77.3
H15 -118.5 2.1 -3.1
H16 -4.3 40.8 0.3
H17 -97.2 -75.4 15.2
H18 124.2 39.4 32.8
H19 40.1 187.2 19.6
H20 -27.8 55.7 -39.2
H21 26.0 -17.2 18.6
H22 -4.4 -37.7 18.1
H23 4.3 -22.3 10.7
H24 -31.3 -12.8 -10.3